## Calculated conformers (isolated molecules, atoms numbered as in the SMILES, hydrogens last, machine-learned potential, ±0.4 kJ/mol)

### O=C(Nc1cc2c(cn1)CCCCCC2)N[C@@H]1C[C@@H]2CC[C@@H]2S1

conformer: shape | relative energy (kJ/mol)
1: O1-C2-N3-C4 -2°; C2-N3-C4-C5 -1°; O1-C2-N16-C17 12°; C2-N16-C17-C18 -84° | 0.0
2: O1-C2-N3-C4 -172°; C2-N3-C4-C5 175°; O1-C2-N16-C17 12°; C2-N16-C17-C18 -158°; hydrogen bond N16-H···N9 1.89 Å | 4.7
3: O1-C2-N3-C4 175°; C2-N3-C4-C5 -28°; O1-C2-N16-C17 8°; C2-N16-C17-C18 -79° | 5.4
4: O1-C2-N3-C4 10°; C2-N3-C4-C5 -8°; O1-C2-N16-C17 -150°; C2-N16-C17-C18 46° | 8.2
5: O1-C2-N3-C4 -4°; C2-N3-C4-C5 11°; O1-C2-N16-C17 -163°; C2-N16-C17-C18 -88° | 8.2

### O=Cc1c[nH]c(Br)n1

1: O1-C2-C3-C4 1° | 0.0
2: O1-C2-C3-C4 180° | 12.0

11
O=Cc1c[nH]c(Br)n1 conformer 1, 0.0 kJ/mol
O -0.20 -2.93 -0.07
C -0.10 -2.00 0.70
C -0.03 -0.60 0.27
C -0.06 -0.11 -1.01
N 0.04 1.25 -0.87
C 0.13 1.51 0.46
Br 0.29 3.25 1.09
N 0.09 0.43 1.19
H -0.07 -2.14 1.79
H -0.15 -0.60 -1.96
H 0.05 1.94 -1.60

11
O=Cc1c[nH]c(Br)n1 conformer 2, 12.0 kJ/mol
O 0.43 0.29 -2.98
C 0.44 -0.45 -2.02
C 0.12 -0.04 -0.65
C 0.12 -0.88 0.44
N -0.23 -0.09 1.50
C -0.42 1.17 1.00
Br -0.91 2.56 2.12
N -0.22 1.24 -0.28
H 0.69 -1.52 -2.12
H 0.33 -1.93 0.54
H -0.33 -0.36 2.46

### C=C[C@@H](Cl)N/C=C/C(F)F

1: C1-C2-C3-Cl4 -140°; C2-C3-N5-C6 169°; C3-N5-C6-C7 -6°; C6-C7-C8-F9 1° | 0.0
2: C1-C2-C3-Cl4 -1°; C2-C3-N5-C6 167°; C3-N5-C6-C7 154°; C6-C7-C8-F9 124° | 1.3
3: C1-C2-C3-Cl4 3°; C2-C3-N5-C6 -57°; C3-N5-C6-C7 -156°; C6-C7-C8-F9 117° | 2.8
4: C1-C2-C3-Cl4 -141°; C2-C3-N5-C6 -64°; C3-N5-C6-C7 -162°; C6-C7-C8-F9 119° | 3.4
5: C1-C2-C3-Cl4 -1°; C2-C3-N5-C6 167°; C3-N5-C6-C7 152°; C6-C7-C8-F9 -121° | 4.0

18
C=C[C@@H](Cl)N/C=C/C(F)F conformer 1, 0.0 kJ/mol
C -0.88 2.47 1.98
C -0.33 1.29 2.27
C -0.02 0.23 1.27
Cl -0.47 -1.39 2.04
N -0.65 0.43 0.03
C -0.31 -0.30 -1.09
C 0.68 -1.19 -1.19
C 1.01 -1.86 -2.47
F 0.20 -1.43 -3.48
F 2.29 -1.57 -2.85
H -1.07 3.19 2.76
H -1.13 2.75 0.97
H -0.07 1.04 3.29
H 1.06 0.13 1.12
H -1.61 0.72 0.09
H -0.92 -0.08 -1.96
H 1.29 -1.48 -0.34
H 0.93 -2.95 -2.43

18
C=C[C@@H](Cl)N/C=C/C(F)F conformer 2, 1.3 kJ/mol
C -1.77 1.14 3.07
C -1.19 1.43 1.91
C -0.05 0.70 1.26
Cl 0.54 -0.68 2.29
N -0.41 0.29 -0.05
C 0.58 -0.17 -0.91
C 0.40 -1.02 -1.92
C 1.52 -1.35 -2.82
F 1.72 -2.70 -2.86
F 1.24 -0.99 -4.10
H -2.59 1.74 3.43
H -1.43 0.31 3.67
H -1.54 2.27 1.32
H 0.82 1.35 1.19
H -1.28 -0.22 -0.09
H 1.55 0.27 -0.72
H -0.56 -1.48 -2.13
H 2.45 -0.88 -2.53

18
C=C[C@@H](Cl)N/C=C/C(F)F conformer 3, 2.8 kJ/mol
C -1.62 1.92 -1.68
C -0.37 1.81 -1.24
C 0.08 1.85 0.19
Cl -1.33 1.99 1.34
N 0.92 0.75 0.51
C 0.46 -0.54 0.31
C 0.91 -1.62 0.95
C 0.39 -2.96 0.60
F 1.40 -3.76 0.13
F -0.09 -3.60 1.71
H -1.82 1.91 -2.74
H -2.45 2.04 -1.01
H 0.45 1.70 -1.93
H 0.64 2.77 0.38
H 1.46 0.88 1.35
H -0.30 -0.63 -0.46
H 1.66 -1.57 1.73
H -0.40 -2.94 -0.15

18
C=C[C@@H](Cl)N/C=C/C(F)F conformer 4, 3.4 kJ/mol
C 2.46 -0.27 -0.64
C 1.69 -1.06 -1.39
C 0.30 -0.71 -1.82
Cl -0.70 -2.27 -1.73
N -0.30 0.35 -1.09
C -0.54 0.21 0.26
C -1.38 0.97 0.97
C -1.53 0.77 2.42
F -1.17 1.88 3.12
F -2.84 0.54 2.75
H 3.47 -0.57 -0.40
H 2.10 0.67 -0.26
H 2.07 -2.00 -1.78
H 0.27 -0.47 -2.87
H -1.02 0.84 -1.60
H 0.03 -0.57 0.75
H -1.96 1.77 0.52
H -0.95 -0.07 2.80

### C=C[C@@H](Cl)N/C=C\C(F)F

1: C1-C2-C3-Cl4 -136°; C2-C3-N5-C6 166°; C3-N5-C6-C7 162°; C6-C7-C8-F9 -133° | 0.0
2: C1-C2-C3-Cl4 -2°; C2-C3-N5-C6 166°; C3-N5-C6-C7 158°; C6-C7-C8-F9 109° | 0.7
3: C1-C2-C3-Cl4 111°; C2-C3-N5-C6 171°; C3-N5-C6-C7 158°; C6-C7-C8-F9 109° | 1.0
4: C1-C2-C3-Cl4 115°; C2-C3-N5-C6 -57°; C3-N5-C6-C7 -163°; C6-C7-C8-F9 16° | 8.9
5: C1-C2-C3-Cl4 5°; C2-C3-N5-C6 -58°; C3-N5-C6-C7 -163°; C6-C7-C8-F9 -129° | 9.6

18
C=C[C@@H](Cl)N/C=C\C(F)F conformer 1, 0.0 kJ/mol
C -2.31 -1.58 -0.74
C -2.37 -0.96 0.44
C -1.38 0.06 0.91
Cl -0.98 -0.34 2.67
N -0.23 0.15 0.10
C 0.61 1.23 0.25
C 1.88 1.36 -0.15
C 2.71 0.34 -0.85
F 3.93 0.25 -0.26
F 2.15 -0.91 -0.78
H -1.53 -1.36 -1.45
H -3.06 -2.31 -1.01
H -3.16 -1.18 1.14
H -1.84 1.04 0.99
H 0.21 -0.73 -0.10
H 0.14 2.08 0.73
H 2.37 2.30 0.01
H 2.88 0.55 -1.90

18
C=C[C@@H](Cl)N/C=C\C(F)F conformer 2, 0.7 kJ/mol
C -1.55 0.01 3.06
C -1.34 0.65 1.92
C -0.03 0.82 1.21
Cl 1.35 0.08 2.16
N -0.11 0.31 -0.10
C 0.88 0.63 -1.01
C 1.23 -0.02 -2.13
C 0.67 -1.29 -2.64
F -0.09 -1.07 -3.75
F -0.15 -1.90 -1.73
H -0.74 -0.45 3.61
H -2.55 -0.05 3.47
H -2.16 1.10 1.38
H 0.25 1.87 1.16
H -0.50 -0.62 -0.18
H 1.41 1.54 -0.77
H 2.00 0.41 -2.74
H 1.43 -2.02 -2.92

18
C=C[C@@H](Cl)N/C=C\C(F)F conformer 3, 1.0 kJ/mol
C -1.96 -1.92 2.19
C -1.45 -1.63 1.00
C -0.06 -1.14 0.81
Cl 0.90 -2.49 -0.02
N -0.02 0.06 0.07
C 1.17 0.75 -0.02
C 1.54 1.65 -0.95
C 0.77 2.08 -2.14
F 0.32 3.36 -2.00
F -0.34 1.31 -2.34
H -2.98 -2.27 2.29
H -1.38 -1.81 3.09
H -2.03 -1.76 0.09
H 0.45 -1.01 1.76
H -0.62 0.10 -0.74
H 1.86 0.54 0.79
H 2.49 2.13 -0.83
H 1.35 2.05 -3.06

18
C=C[C@@H](Cl)N/C=C\C(F)F conformer 4, 8.9 kJ/mol
C -2.29 -1.26 -2.18
C -1.84 -0.40 -1.27
C -0.50 0.25 -1.40
Cl -0.79 2.06 -1.62
N 0.40 -0.02 -0.34
C 0.05 0.28 0.96
C 0.86 0.39 2.03
C 2.33 0.22 2.06
F 2.88 0.27 0.81
F 2.90 1.23 2.77
H -3.26 -1.72 -2.08
H -1.70 -1.53 -3.05
H -2.44 -0.12 -0.42
H -0.02 -0.05 -2.33
H 1.37 0.13 -0.56
H -1.01 0.41 1.12
H 0.41 0.58 2.99
H 2.66 -0.72 2.51

### C=CN1CC[C@@](C)(C(C)C)[C@@H](/C=N\O)C1

1: C1-C2-N3-C4 142°; C5-C6-C8-C9 -58°; C6-C11-C12-N13 -131°; C12-N13-O14-H35 179° | 0.0
2: C1-C2-N3-C4 -144°; C5-C6-C8-C9 -162°; C6-C11-C12-N13 -99°; C12-N13-O14-H35 -178° | 9.2
3: C1-C2-N3-C4 144°; C5-C6-C8-C9 168°; C6-C11-C12-N13 -131°; C12-N13-O14-H35 -180° | 9.6
4: C1-C2-N3-C4 -155°; C5-C6-C8-C9 -61°; C6-C11-C12-N13 -153°; C12-N13-O14-H35 179° | 18.0
5: C1-C2-N3-C4 10°; C5-C6-C8-C9 178°; C6-C11-C12-N13 -128°; C12-N13-O14-H35 180° | 21.4

### CC(=O)OC=C=CP(C)C

1: C1-C2-O4-C5 -179°; C2-O4-C5-C6 -177°; C6-C7-P8-C9 117° | 0.0
2: C1-C2-O4-C5 -180°; C2-O4-C5-C6 -178°; C6-C7-P8-C9 15° | 0.2
3: C1-C2-O4-C5 -180°; C2-O4-C5-C6 -179°; C6-C7-P8-C9 15° | 1.2